# Conformers, calculated (isolated molecules, atoms numbered as in the SMILES, hydrogens last, ±0.1 kcal/mol)

## CSCC(=O)C(=O)CN

conformer: shape, ΔE (kcal/mol)
1: C1-S2-C3-C4 -71°; S2-C3-C4-O5 97°; C3-C4-C6-O7 -26°; C4-C6-C8-N9 177°; C6-C8-N9-H17 51°, 0.00
2: C1-S2-C3-C4 -72°; S2-C3-C4-O5 96°; C3-C4-C6-O7 -19°; C4-C6-C8-N9 168°; C6-C8-N9-H17 157°, 0.75
3: C1-S2-C3-C4 72°; S2-C3-C4-O5 -97°; C3-C4-C6-O7 25°; C4-C6-C8-N9 172°; C6-C8-N9-H17 29°, 0.89
4: C1-S2-C3-C4 108°; S2-C3-C4-O5 108°; C3-C4-C6-O7 -26°; C4-C6-C8-N9 179°; C6-C8-N9-H17 -58°, 1.22
5: C1-S2-C3-C4 -68°; S2-C3-C4-O5 5°; C3-C4-C6-O7 -3°; C4-C6-C8-N9 179°; C6-C8-N9-H17 53°, 2.77

## CC(=O)CCCCc1ccc(Cl)cc1

1: C1-C2-C4-C5 166°; C2-C4-C5-C6 -61°; C4-C5-C6-C7 -58°; C5-C6-C7-C8 80°; C6-C7-C8-C9 53°, 0.00
2: C1-C2-C4-C5 168°; C2-C4-C5-C6 -71°; C4-C5-C6-C7 176°; C5-C6-C7-C8 -179°; C6-C7-C8-C9 -99°, 0.29
3: C1-C2-C4-C5 -171°; C2-C4-C5-C6 72°; C4-C5-C6-C7 -177°; C5-C6-C7-C8 179°; C6-C7-C8-C9 95°, 0.29
4: C1-C2-C4-C5 165°; C2-C4-C5-C6 -87°; C4-C5-C6-C7 64°; C5-C6-C7-C8 -79°; C6-C7-C8-C9 139°, 0.53
5: C1-C2-C4-C5 174°; C2-C4-C5-C6 -70°; C4-C5-C6-C7 179°; C5-C6-C7-C8 -59°; C6-C7-C8-C9 134°, 0.58

## COCC(=O)CC(=O)CCO

1: C1-O2-C3-C4 -163°; O2-C3-C4-O5 -162°; C3-C4-C6-C7 47°; C4-C6-C7-O8 39°; C6-C7-C9-C10 -179°; hydrogen bond O11-H···O8 2.16 Å, 0.00
2: C1-O2-C3-C4 -165°; O2-C3-C4-O5 -161°; C3-C4-C6-C7 53°; C4-C6-C7-O8 23°; C6-C7-C9-C10 91°; hydrogen bond O11-H···O2 1.90 Å, 0.03
3: C1-O2-C3-C4 -158°; O2-C3-C4-O5 -160°; C3-C4-C6-C7 45°; C4-C6-C7-O8 38°; C6-C7-C9-C10 177°; hydrogen bond O11-H···O8 2.17 Å, 0.47
4: C1-O2-C3-C4 178°; O2-C3-C4-O5 165°; C3-C4-C6-C7 -174°; C4-C6-C7-O8 102°; C6-C7-C9-C10 170°; hydrogen bond O11-H···O8 2.14 Å, 1.68
5: C1-O2-C3-C4 -77°; O2-C3-C4-O5 6°; C3-C4-C6-C7 -154°; C4-C6-C7-O8 96°; C6-C7-C9-C10 173°; hydrogen bond O11-H···O8 2.17 Å, 2.88

## CC/C=C\CSC

1: C1-C2-C3-C4 122°; C3-C4-C5-S6 -113°; C4-C5-S6-C7 64°, 0.00
2: C1-C2-C3-C4 108°; C3-C4-C5-S6 110°; C4-C5-S6-C7 -66°, 0.12
3: C1-C2-C3-C4 116°; C3-C4-C5-S6 -88°; C4-C5-S6-C7 -175°, 1.28
4: C1-C2-C3-C4 111°; C3-C4-C5-S6 97°; C4-C5-S6-C7 172°, 1.47
5: C1-C2-C3-C4 111°; C3-C4-C5-S6 -77°; C4-C5-S6-C7 -58°, 1.47

## NNc1cccc(S(=O)(=O)N[C@@]2(Cl)CSC[C@H]2S)c1N

1: H21-N1-N2-C3 36°; N1-N2-C3-C4 13°; C6-C7-S8-O9 174°; C7-S8-N11-C12 -89°; S8-N11-C12-Cl13 -77°; hydrogen bond N20-H···O9 1.93 Å, 0.00
2: H21-N1-N2-C3 85°; N1-N2-C3-C4 101°; C6-C7-S8-O9 171°; C7-S8-N11-C12 -91°; S8-N11-C12-Cl13 -77°; hydrogen bond N20-H···O9 1.98 Å, 0.25
3: H21-N1-N2-C3 76°; N1-N2-C3-C4 -112°; C6-C7-S8-O9 1°; C7-S8-N11-C12 -85°; S8-N11-C12-Cl13 -95°; hydrogen bond N20-H···O10 2.14 Å, 2.26
4: H21-N1-N2-C3 37°; N1-N2-C3-C4 12°; C6-C7-S8-O9 -174°; C7-S8-N11-C12 59°; S8-N11-C12-Cl13 -82°; hydrogen bond N20-H···O9 1.94 Å, 3.76

## C=CNC(=O)NC=C

1: C1-C2-N3-C4 -180°; C2-N3-C4-O5 0°; N3-C4-N6-C7 180°; C4-N6-C7-C8 -180°, 0.00
2: C1-C2-N3-C4 179°; C2-N3-C4-O5 1°; N3-C4-N6-C7 0°; C4-N6-C7-C8 -180°, 1.68
3: C1-C2-N3-C4 -173°; C2-N3-C4-O5 1°; N3-C4-N6-C7 16°; C4-N6-C7-C8 21°, 2.24
4: C1-C2-N3-C4 0°; C2-N3-C4-O5 0°; N3-C4-N6-C7 180°; C4-N6-C7-C8 -180°, 2.38
5: C1-C2-N3-C4 -3°; C2-N3-C4-O5 -3°; N3-C4-N6-C7 -14°; C4-N6-C7-C8 171°, 3.88